Calculated tautomeric equilibria (isolated molecules, 298.15 K, ±0.018 eV):

tautomer A: tautomer B; ΔH (A to B) (eV); ΔG (A to B) (eV)
CC=CCC(=O)N=[N+]=[N-]: CC=CC=C(O)N=[N+]=[N-]; 0.663; 0.667
CC=CCC(=O)N=[N+]=[N-]: C=CC=CC(O)=N[NH+]=[N-]; 2.135; 2.141